Computed tautomeric equilibria (isolated molecules, 298.15 K, ±4 kJ/mol)

tautomer A                                  tautomer B                                  ΔH (A to B) (kJ/mol)  ΔG (A to B) (kJ/mol)
O=C(OCNO)c1cccc(C=C(O)c2nc[nH]n2)c1         O=C(OCNO)c1cccc(CC(=O)c2ncn[nH]2)c1         -29.6                 -28.3
O=C(OCNO)c1cccc(C=C(O)c2nnc[nH]2)c1         O=C(OCNO)c1cccc(CC(=O)c2ncn[nH]2)c1         -48.6                 -46.7
O=C(OCNO)c1cccc(CC(=O)C2N=CN=N2)c1          O=C(OCNO)c1cccc(CC(=O)c2ncn[nH]2)c1         -148.3                -147.0
O=C(OCNO)c1cccc(CC(O)=C2N=CN=N2)c1          O=C(OCNO)c1cccc(CC(=O)c2ncn[nH]2)c1         -99.6                 -98.5
OCOC(O)=C1CCNCC1N(C(O)=CC(F)F)C(F)(F)F      O=C(OCO)C1CCNCC1N(C(=O)CC(F)F)C(F)(F)F      -171.7                -173.1
O=C(OCO)C1CCNCC1N(C(O)=CC(F)F)C(F)(F)F      O=C(OCO)C1CCNCC1N(C(=O)CC(F)F)C(F)(F)F      -63.0                 -62.5
O=C(CC(F)F)N(C1CNCCC1=C(O)OCO)C(F)(F)F      O=C(OCO)C1CCNCC1N(C(=O)CC(F)F)C(F)(F)F      -111.4                -110.0
O=C(OCS(=O)(=O)c1ccccc1CC(O)O)c1[nH]ncc1NO  O=C(OCS(=O)(=O)c1ccccc1CC(O)O)c1n[nH]cc1NO  -9.3                  -7.2
O=NC1=CNNC1C(=O)OCS(=O)(=O)c1ccccc1CC(O)O   O=C(OCS(=O)(=O)c1ccccc1CC(O)O)c1n[nH]cc1NO  -167.2                -165.3
O=S(=O)(COC(O)=C1N=NC=C1NO)c1ccccc1CC(O)O   O=C(OCS(=O)(=O)c1ccccc1CC(O)O)c1n[nH]cc1NO  -131.9                -137.9
O=C(OCS(=O)(=O)c1ccccc1CC(O)O)C1NN=CC1=NO   O=C(OCS(=O)(=O)c1ccccc1CC(O)O)c1n[nH]cc1NO  -68.0                 -65.9
O=C(Oc1c(CN=C2CC=CO2)c[nH]c1Cl)c1cccnn1     O=C(Oc1c(CNc2ccco2)c[nH]c1Cl)c1cccnn1       -13.4                 -13.8
O=C(Oc1ccc2nnc3nn[nH]c3c2c1)c1ccccn1        O=C(Oc1ccc2nnc3n[nH]nc3c2c1)c1ccccn1        -5.9                  -5.2
O=C(Oc1ccc2[nH]nc3nnnc-3c2c1)c1ccccn1       O=C(Oc1ccc2nnc3n[nH]nc3c2c1)c1ccccn1        -38.5                 -37.9
O=C(Oc1ccc2nnc3[nH]nnc3c2c1)c1ccccn1        O=C(Oc1ccc2nnc3n[nH]nc3c2c1)c1ccccn1        2.3                   2.7
O=C(Oc1ccc2n[nH]c3nnnc-3c2c1)c1ccccn1       O=C(Oc1ccc2nnc3n[nH]nc3c2c1)c1ccccn1        -42.4                 -42.2